Reaction enthalpies from bond strengths, computed (gas phase, 298.15 K, bond dissociation enthalpies in kcal/mol, ±0.6 kcal/mol)

Fc1ccc(-c2ccc(-c3cccs3)[nH]2)cc1 + OO (hydrogen peroxide) -> Oc1cccs1 (2-hydroxythiophene) + Oc1ccc(-c2ccc(F)cc2)[nH]1; broken C-C in Fc1ccc(-c2ccc(-c3cccs3)[nH]2)cc1 131.5, O-O in OO (hydrogen peroxide) 50.1; formed C-O in Oc1cccs1 (2-hydroxythiophene) 110.6, C-O in Oc1ccc(-c2ccc(F)cc2)[nH]1 115.8; ΔH 181.6 - 226.4 = -44.8 kcal/mol

Fc1ccc(-c2ccc[nH]2)cc1 + Cl (hydrogen chloride) -> Clc1ccc(-c2ccc[nH]2)cc1 + F (hydrogen fluoride); broken C-F in Fc1ccc(-c2ccc[nH]2)cc1 126.6, Cl-H in Cl (hydrogen chloride) 103.0; formed C-Cl in Clc1ccc(-c2ccc[nH]2)cc1 97.3, F-H in F (hydrogen fluoride) 136.3; ΔH 229.6 - 233.6 = -4.0 kcal/mol

Fc1ccc(-c2ccccc2)[nH]1 + ClCl (chlorine) -> Fc1ccc(-c2cccc(Cl)c2)[nH]1 + Cl (hydrogen chloride); broken C-H in Fc1ccc(-c2ccccc2)[nH]1 112.6, Cl-Cl in ClCl (chlorine) 57.8; formed C-Cl in Fc1ccc(-c2cccc(Cl)c2)[nH]1 96.9, H-Cl in Cl (hydrogen chloride) 103.0; ΔH 170.4 - 199.9 = -29.5 kcal/mol